Isomers (calculated, isolated molecules, 298.15 K):

**C16H24N6 (±0.3 kcal/mol)**

{"isomer": "C=C[C@@H]1CCC[C@@](C=C)(/N=N/c2cc(CN)nc(CN)n2)C1", "enthalpy_above_the_lowest_of_these_kcal_per_mol": 0.0}
{"isomer": "C=C[C@@H]1CCC[C@](C=C)(/N=N/c2cc(CN)nc(CN)n2)C1", "enthalpy_above_the_lowest_of_these_kcal_per_mol": 0.5}

**C10H11NO3 (±0.2 kcal/mol)**

{"isomer": "NC(=O)C/C(O)=C/Oc1ccccc1", "enthalpy_above_the_lowest_of_these_kcal_per_mol": 0.0}
{"isomer": "NC(=O)C/C(O)=C\\Oc1ccccc1", "enthalpy_above_the_lowest_of_these_kcal_per_mol": 0.9}

**C10H14N2OS (±0.6 kcal/mol)**

{"isomer": "O=C(N[C@@H]1CCCCS1)c1ccc[nH]1", "enthalpy_above_the_lowest_of_these_kcal_per_mol": 0.0}
{"isomer": "CNc1ccc(NC(C)=O)c(SC)c1", "enthalpy_above_the_lowest_of_these_kcal_per_mol": 1.5}
{"isomer": "NCc1nc(C(=O)C2CCCC2)cs1", "enthalpy_above_the_lowest_of_these_kcal_per_mol": 11.5}
{"isomer": "C#Cc1c(NC)sc(CO)c1N(C)C", "enthalpy_above_the_lowest_of_these_kcal_per_mol": 72.6}

**C8H13NO2S (±0.2 kcal/mol)**

{"isomer": "C=C[C@@H](N/C=C\\[C@@H]1CO1)[S@@](C)=O", "enthalpy_above_the_lowest_of_these_kcal_per_mol": 0.0}
{"isomer": "C=C[C@@H](N/C=C/[C@@H]1CO1)[S@](C)=O", "enthalpy_above_the_lowest_of_these_kcal_per_mol": 0.3}
{"isomer": "C=C[C@@H](N/C=C/[C@H]1CO1)[S@](C)=O", "enthalpy_above_the_lowest_of_these_kcal_per_mol": 0.4}
{"isomer": "C=C[C@@H](N/C=C/[C@H]1CO1)[S@@](C)=O", "enthalpy_above_the_lowest_of_these_kcal_per_mol": 1.0}

**C16H27N3O4S (±0.3 kcal/mol)**

{"isomer": "CS(=O)(=O)[C@@H]1CCC[C@@H](OC[C@H]2CC[C@H](Cc3nnno3)C2)CC1", "enthalpy_above_the_lowest_of_these_kcal_per_mol": 0.0}
{"isomer": "CS(=O)(=O)[C@@H]1CCC[C@H](OC[C@@H]2CC[C@@H](Cc3nnno3)C2)CC1", "enthalpy_above_the_lowest_of_these_kcal_per_mol": 0.1}
{"isomer": "CS(=O)(=O)[C@@H]1CCC[C@H](OC[C@@H]2CC[C@H](Cc3nnno3)C2)CC1", "enthalpy_above_the_lowest_of_these_kcal_per_mol": 2.5}
{"isomer": "CS(=O)(=O)[C@@H]1CCC[C@@H](OC[C@H]2CC[C@@H](Cc3nnno3)C2)CC1", "enthalpy_above_the_lowest_of_these_kcal_per_mol": 2.8}

**C17H24F3NOS (±1 kcal/mol)**

{"isomer": "CN(CCO)[C@@]1(C(F)(F)F)CS[C@@H](CCCc2ccccc2)C1", "enthalpy_above_the_lowest_of_these_kcal_per_mol": 0.0}
{"isomer": "FC(F)(F)c1c[nH]c(S[C@@H]2CCC[C@@H]3CCCCC[C@@H]3OC2)c1", "enthalpy_above_the_lowest_of_these_kcal_per_mol": 2.2}

**C14H13N7O3 (±1 kcal/mol)**

{"isomer": "CN(COC(=O)c1[nH]ccc1C(N)=O)c1cncc2ncnnc12", "enthalpy_above_the_lowest_of_these_kcal_per_mol": 0.0}
{"isomer": "Cc1ccc2ncnc(N(C=O)C(=O)[C@@H](C)Oc3nn[nH]n3)c2c1", "enthalpy_above_the_lowest_of_these_kcal_per_mol": 3.2}

**C7H14OS (±0.19 kcal/mol)**

{"isomer": "OCC[C@@H]1CC[C@H](S)C1", "enthalpy_above_the_lowest_of_these_kcal_per_mol": 0.0}
{"isomer": "OCC[C@@H]1CC[C@@H](S)C1", "enthalpy_above_the_lowest_of_these_kcal_per_mol": 0.2}